Calculated isomers (gas phase, 298.15 K):

C11H10F3NO (±1.1 kJ/mol):

isomer: enthalpy above the lowest of these (kJ/mol)
C=C[C@H](O/C=C\c1ccncc1)C(F)(F)F: 0.0
C=C[C@H](O/C=C/c1ccncc1)C(F)(F)F: 3.9

C6H11NO3 (±0.8 kJ/mol):

NC(=O)[C@H]1CCC[C@H](O)O1: 0.0
NC(=O)[C@H]1CCC[C@@H](O)O1: 2.5

C6H8ClNO (±1.7 kJ/mol):

C=C[C@H]1NC(=O)[C@@H]1CCl: 0.0
C=C[C@H](C=O)N/C=C\Cl: 79.6
C#CCOC(=N)CCCl: 127.0

C6H11NO (±0.8 kJ/mol):

C=C[C@H]1NCC[C@H]1O: 0.0
C=C[C@H]1NCC[C@@H]1O: 1.5

C13H12OS2 (±3 kJ/mol):

S=C(Cc1ccccc1)OCc1cccs1: 0.0
C[S@](=O)c1cccc(/C=C/c2cccs2)c1: 58.8
C=C(CO/C=C\c1cccs1)c1cccs1: 110.3

C6H11NO2 (±0.8 kJ/mol):

CC(=O)/C=C/[C@H](O)CN: 0.0
CC(=O)/C=C\[C@H](O)CN: 3.6

C13H14ClN7O2S (±4 kJ/mol):

O=S(=O)(Nc1ccccc1Cl)[C@H](CCn1ccnn1)c1nnc[nH]1: 0.0
C=Cc1nnc(CSc2ccn[nH]2)cc1N(C)[C@H]1N[C@]1(Cl)[N+](=O)[O-]: 479.6

C4H3N3O2S (±1.9 kJ/mol):

OC(O)C#Cc1nnsn1: 0.0
O=[N+]([O-])c1ccnc(S)n1: 13.1
O=[N+]([O-])c1cnc(S)cn1: 35.4
O=[N+]([O-])c1ccc(S)nn1: 112.4